## Computed conformers of O=[N+]([O-])C(=S)Cc1cccs1 (isolated molecules, atoms numbered as in the SMILES, hydrogens last, from a machine-learned potential, ±0.4 kJ/mol)

| conformer | shape | ΔE (kJ/mol) |
| --- | --- | --- |
| 1 | O1-N2-C4-S5 51°; N2-C4-C6-C7 60°; C4-C6-C7-C8 -94° | 0.0 |
| 2 | O1-N2-C4-S5 -129°; N2-C4-C6-C7 62°; C4-C6-C7-C8 79° | 2.4 |
| 3 | O1-N2-C4-S5 50°; N2-C4-C6-C7 63°; C4-C6-C7-C8 86° | 2.5 |